Conformers of O=[N+]([O-])C/N=C\CCl, computed (isolated molecules, atoms numbered as in the SMILES, hydrogens last, ±0.004 eV)

conformer: shape, energy above the lowest (eV)
- 1: O1-N2-C4-N5 37°; N2-C4-N5-C6 -76°; N5-C6-C7-Cl8 -132°, 0.000
- 2: O1-N2-C4-N5 -88°; N2-C4-N5-C6 178°; N5-C6-C7-Cl8 -98°, 0.087